Calculated positions (Å), displacements from the relaxed shape (Å), forces (kcal/mol/Å, ±0.2) and work on the way back, half of force times distance (kcal/mol), distorted molecules. Atoms in the order of the SMILES, hydrogens last

C=CC[C@@H]1CC[C@@H](Cl)C1:

| atom | x (Å) | y (Å) | z (Å) | dx (Å) | dy (Å) | dz (Å) | Fx (kcal/mol/Å) | Fy (kcal/mol/Å) | Fz (kcal/mol/Å) | work (kcal/mol) |
| --- | --- | --- | --- | --- | --- | --- | --- | --- | --- | --- |
| C1 | 1.852 | -0.574 | 2.836 | 0.174 | -0.086 | 0.022 | -31.3 | 18.2 | 3.9 | 3.5 |
| C2 | 1.106 | -1.205 | 1.881 | 0.089 | -0.021 | -0.010 | -40.2 | -64.5 | 68.2 | 1.5 |
| C3 | 1.170 | -1.038 | 0.442 | 0.040 | -0.071 | 0.026 | -51.1 | 12.5 | -45.4 | 2.1 |
| C4 | -0.304 | -0.470 | -0.279 | -0.106 | 0.092 | -0.059 | 76.4 | -126.9 | 130.7 | 13.7 |
| C5 | -0.206 | -0.483 | -1.686 | -0.098 | -0.119 | 0.069 | 93.2 | 90.3 | -154.2 | 15.3 |
| C6 | -0.721 | 1.073 | -1.951 | 0.004 | 0.059 | 0.099 | -16.4 | 15.2 | -114.8 | 5.3 |
| C7 | -1.577 | 1.363 | -0.774 | -0.007 | 0.036 | 0.049 | 18.6 | 49.7 | 74.1 | -2.6 |
| Cl8 | -3.150 | 0.627 | -0.837 | -0.006 | 0.174 | 0.086 | -17.3 | -10.5 | -3.9 | 1.0 |
| C9 | -0.678 | 0.630 | 0.586 | 0.064 | -0.138 | 0.266 | 240.1 | 63.7 | -462.9 | 58.3 |
| H10 | 2.264 | 0.385 | 2.463 | -0.110 | 0.091 | -0.071 | 11.5 | -18.7 | 10.7 | 1.9 |
| H11 | 1.814 | -0.703 | 3.985 | 0.266 | -0.021 | 0.117 | -2.5 | -1.9 | -53.4 | 3.4 |
| H12 | 0.306 | -2.132 | 2.178 | -0.020 | -0.174 | -0.032 | 56.4 | 56.7 | -11.0 | 5.3 |
| H13 | 1.365 | -2.020 | -0.022 | -0.115 | -0.134 | 0.041 | 8.1 | 15.8 | -2.4 | 1.6 |
| H14 | 1.761 | -0.203 | 0.122 | -0.117 | -0.009 | -0.092 | 26.4 | -0.7 | -3.8 | 1.4 |
| H15 | -0.871 | -1.289 | -0.052 | 0.061 | 0.053 | -0.043 | -47.5 | -50.9 | 24.1 | 3.3 |
| H16 | 1.135 | -0.524 | -2.042 | 0.208 | -0.115 | 0.053 | -88.5 | 5.2 | 20.6 | 9.0 |
| H17 | -0.656 | -1.155 | -2.555 | -0.003 | -0.004 | -0.283 | 9.9 | 20.2 | 66.9 | 9.5 |
| H18 | 0.043 | 1.956 | -2.237 | -0.011 | 0.179 | -0.126 | -29.5 | -52.6 | 28.0 | 6.3 |
| H19 | -1.455 | 1.115 | -3.017 | -0.154 | 0.067 | -0.045 | 46.1 | -5.6 | 69.9 | 5.3 |
| H20 | -1.733 | 2.456 | -0.463 | 0.095 | 0.080 | 0.254 | 5.9 | -34.4 | -21.4 | 3.8 |
| H21 | -1.214 | 0.717 | 1.211 | 0.087 | 0.048 | -0.036 | -282.1 | 16.6 | 350.7 | 18.2 |
| H22 | 0.076 | 1.398 | 0.481 | -0.012 | -0.061 | -0.017 | 13.9 | 2.8 | 25.6 | 0.4 |

Sum of the work: 167.3 kcal/mol. Energy above the relaxed shape: 175.6 kcal/mol

C=C(/C=C\c1ccccc1)S(C)(=O)=O:

| atom | x (Å) | y (Å) | z (Å) | dx (Å) | dy (Å) | dz (Å) | Fx (kcal/mol/Å) | Fy (kcal/mol/Å) | Fz (kcal/mol/Å) | work (kcal/mol) |
| --- | --- | --- | --- | --- | --- | --- | --- | --- | --- | --- |
| C1 | 0.014 | -2.161 | -0.184 | 0.000 | 0.000 | 0.000 | 0.5 | -0.2 | -0.2 | 0.0 |
| C2 | 0.543 | -1.357 | -1.108 | 0.000 | 0.000 | 0.000 | 0.1 | -0.2 | 0.2 | 0.0 |
| C3 | -0.138 | -0.274 | -1.832 | 0.000 | 0.000 | 0.000 | -0.6 | 0.3 | -0.3 | 0.0 |
| C4 | -0.927 | 0.674 | -1.302 | 0.000 | 0.000 | 0.000 | 5.0 | -1.7 | -0.4 | 0.0 |
| C5 | -1.231 | 0.918 | 0.119 | 0.000 | 0.000 | 0.000 | 15.9 | -7.5 | -32.2 | 0.0 |
| C6 | -0.252 | 0.868 | 1.115 | 0.000 | 0.000 | 0.000 | 3.9 | -0.6 | -1.5 | 0.0 |
| C7 | -0.577 | 1.121 | 2.440 | 0.000 | 0.000 | 0.000 | 33.3 | -4.0 | 20.6 | 0.0 |
| C8 | -1.888 | 1.427 | 2.795 | 0.000 | 0.000 | 0.000 | 140.9 | -15.9 | 98.5 | 0.0 |
| C9 | -2.562 | 1.423 | 1.732 | 0.305 | -0.074 | -0.079 | -333.6 | 80.1 | 85.1 | 57.2 |
| C10 | -2.538 | 1.256 | 0.483 | 0.000 | 0.000 | 0.000 | 70.9 | -34.5 | -151.6 | 0.0 |
| S11 | 2.208 | -1.687 | -1.622 | 0.000 | 0.000 | 0.000 | 0.1 | 0.3 | -0.2 | 0.0 |
| C12 | 3.088 | -0.268 | -1.046 | 0.000 | 0.000 | 0.000 | 0.4 | 0.2 | 0.0 | 0.0 |
| O13 | 2.699 | -2.830 | -0.913 | 0.000 | 0.000 | 0.000 | -0.1 | -0.4 | 0.3 | 0.0 |
| O14 | 2.228 | -1.660 | -3.056 | 0.000 | 0.000 | 0.000 | 0.0 | 0.0 | -0.3 | 0.0 |
| H15 | -1.015 | -2.039 | 0.124 | 0.000 | 0.000 | 0.000 | -0.3 | -0.1 | 0.0 | 0.0 |
| H16 | 0.608 | -2.948 | 0.256 | 0.000 | 0.000 | 0.000 | -0.1 | 0.1 | 0.1 | 0.0 |
| H17 | 0.013 | -0.278 | -2.904 | 0.000 | 0.000 | 0.000 | 0.0 | -0.4 | -0.5 | 0.0 |
| H18 | -1.419 | 1.340 | -2.001 | 0.000 | 0.000 | 0.000 | -0.2 | 0.4 | 0.0 | 0.0 |
| H19 | 0.769 | 0.640 | 0.845 | 0.000 | 0.000 | 0.000 | -0.9 | 0.2 | 0.4 | 0.0 |
| H20 | 0.194 | 1.083 | 3.197 | 0.000 | 0.000 | 0.000 | 4.3 | -0.9 | -1.4 | 0.0 |
| H21 | -2.139 | 1.621 | 3.828 | 0.000 | 0.000 | 0.000 | -10.3 | 0.8 | -8.7 | 0.0 |
| H22 | -3.885 | 1.746 | 2.076 | 0.000 | 0.000 | 0.000 | 76.0 | -18.6 | -19.9 | 0.0 |
| H23 | -3.300 | 1.319 | -0.283 | 0.000 | 0.000 | 0.000 | -4.9 | 2.5 | 12.2 | 0.0 |
| H24 | 3.077 | -0.261 | 0.041 | 0.000 | 0.000 | 0.000 | 0.0 | -0.1 | 0.0 | 0.0 |
| H25 | 4.105 | -0.375 | -1.417 | 0.000 | 0.000 | 0.000 | -0.2 | -0.1 | 0.1 | 0.0 |
| H26 | 2.628 | 0.627 | -1.457 | 0.000 | 0.000 | 0.000 | -0.1 | 0.1 | -0.1 | 0.0 |

Sum of the work: 57.2 kcal/mol. Energy above the relaxed shape: 66.7 kcal/mol

COC(=O)c1ccc(O[N+](=O)[O-])o1:

| atom | x (Å) | y (Å) | z (Å) | dx (Å) | dy (Å) | dz (Å) | Fx (kcal/mol/Å) | Fy (kcal/mol/Å) | Fz (kcal/mol/Å) | work (kcal/mol) |
| --- | --- | --- | --- | --- | --- | --- | --- | --- | --- | --- |
| C1 | -2.179 | -2.630 | 0.904 | 0.009 | 0.019 | 0.003 | -7.6 | -23.4 | -11.4 | 0.3 |
| O2 | -1.426 | -1.526 | 0.363 | 0.033 | -0.002 | -0.031 | -19.5 | -8.0 | 8.3 | 0.4 |
| C3 | -0.655 | -0.950 | 1.265 | -0.047 | 0.036 | -0.004 | 42.4 | -16.9 | 38.0 | 1.4 |
| O4 | -0.431 | -1.376 | 2.401 | -0.001 | 0.006 | 0.006 | -18.4 | 17.6 | -35.7 | 0.0 |
| C5 | 0.110 | 0.173 | 0.722 | -0.001 | 0.007 | 0.007 | 1.8 | 9.2 | 0.1 | 0.0 |
| C6 | 1.080 | 0.979 | 1.279 | 0.031 | 0.015 | -0.019 | -29.2 | -18.2 | -9.7 | 0.5 |
| C7 | 1.427 | 1.932 | 0.334 | 0.014 | 0.003 | 0.013 | -16.4 | 0.5 | -50.6 | 0.4 |
| C8 | 0.637 | 1.600 | -0.795 | -0.015 | -0.040 | -0.026 | 42.4 | 37.7 | 60.4 | 1.9 |
| O9 | 0.536 | 2.260 | -1.930 | -0.002 | 0.018 | 0.028 | -2.5 | -4.5 | -19.8 | 0.3 |
| N10 | 1.376 | 1.555 | -2.987 | 0.000 | 0.016 | 0.036 | -32.6 | 60.0 | -98.2 | 1.3 |
| O11 | 2.037 | 0.666 | -2.656 | 0.001 | 0.040 | -0.016 | 28.1 | -40.4 | 28.9 | 1.0 |
| O12 | 1.209 | 2.050 | -4.111 | -0.011 | 0.008 | -0.028 | 3.1 | -16.7 | 61.6 | 0.9 |
| O13 | -0.148 | 0.571 | -0.549 | -0.002 | 0.000 | 0.009 | -13.4 | -14.5 | -6.5 | 0.0 |
| H14 | -1.515 | -3.455 | 1.223 | -0.013 | -0.020 | 0.018 | -4.7 | 13.6 | -5.0 | 0.2 |
| H15 | -2.790 | -2.341 | 1.762 | 0.002 | 0.009 | 0.008 | 4.7 | 4.6 | -5.1 | 0.0 |
| H16 | -2.826 | -2.987 | 0.077 | -0.012 | -0.010 | -0.003 | 10.9 | 8.4 | 12.5 | 0.1 |
| H17 | 1.377 | 0.868 | 2.268 | -0.042 | 0.014 | -0.034 | 15.1 | -1.8 | 32.6 | 0.9 |
| H18 | 2.125 | 2.760 | 0.393 | -0.002 | 0.032 | -0.005 | -4.4 | -7.1 | -0.4 | 0.1 |

Sum of the work: 9.8 kcal/mol. Energy above the relaxed shape: 10.0 kcal/mol

C=C/C=C(/S)C(=O)OC:

| atom | x (Å) | y (Å) | z (Å) | dx (Å) | dy (Å) | dz (Å) | Fx (kcal/mol/Å) | Fy (kcal/mol/Å) | Fz (kcal/mol/Å) | work (kcal/mol) |
| --- | --- | --- | --- | --- | --- | --- | --- | --- | --- | --- |
| C1 | 1.254 | 1.027 | -2.735 | -0.006 | 0.017 | -0.013 | -0.2 | 15.9 | -4.9 | -0.2 |
| C2 | 0.708 | 0.566 | -1.633 | 0.002 | -0.072 | -0.075 | -55.0 | 115.1 | 87.7 | 7.5 |
| C3 | 0.816 | -0.692 | -1.051 | 0.031 | 0.043 | 0.055 | 22.0 | -61.9 | -71.6 | 3.0 |
| C4 | 0.333 | -1.335 | 0.004 | 0.026 | -0.016 | -0.014 | -21.9 | 26.5 | 52.1 | 0.9 |
| S5 | 0.652 | -3.004 | 0.204 | 0.038 | 0.035 | -0.040 | -11.1 | -27.4 | 26.1 | 1.2 |
| C6 | -0.468 | -0.690 | 1.213 | -0.007 | -0.020 | 0.096 | 108.5 | 82.9 | -231.6 | 12.3 |
| O7 | -0.853 | -1.324 | 2.046 | 0.016 | -0.059 | -0.041 | -81.3 | -87.1 | 170.2 | 1.6 |
| O8 | -0.598 | 0.624 | 0.903 | 0.065 | -0.015 | -0.035 | -35.1 | -4.0 | 68.9 | 2.3 |
| C9 | -1.404 | 1.249 | 2.019 | -0.005 | -0.020 | 0.023 | -24.3 | 19.3 | -104.8 | 1.3 |
| H10 | 1.262 | 2.056 | -3.061 | 0.053 | 0.024 | 0.005 | -6.6 | -2.5 | 2.8 | 0.2 |
| H11 | 1.761 | 0.319 | -3.275 | -0.019 | 0.022 | 0.074 | 32.7 | -31.0 | -41.6 | 2.2 |
| H12 | 0.192 | 1.379 | -0.958 | -0.001 | 0.016 | -0.010 | 20.3 | -38.0 | -33.4 | 0.1 |
| H13 | 1.268 | -1.369 | -1.841 | -0.052 | 0.025 | -0.057 | -2.8 | 7.4 | 26.2 | 0.6 |
| H14 | -0.083 | -3.116 | 1.383 | -0.028 | 0.005 | -0.017 | 16.6 | 0.5 | -25.7 | 0.0 |
| H15 | -0.875 | 1.174 | 2.872 | -0.011 | 0.005 | -0.064 | 35.8 | -6.0 | 66.3 | 2.3 |
| H16 | -2.376 | 0.770 | 2.046 | 0.006 | -0.046 | -0.046 | 1.5 | -1.5 | 4.7 | 0.1 |
| H17 | -1.512 | 2.285 | 1.673 | -0.031 | -0.026 | -0.034 | 0.7 | -8.1 | 8.6 | 0.1 |

Sum of the work: 35.5 kcal/mol. Energy above the relaxed shape: 35.4 kcal/mol

O=C(Cc1ccccc1)C(=O)c1ccc(Cl)cc1:

| atom | x (Å) | y (Å) | z (Å) | dx (Å) | dy (Å) | dz (Å) | Fx (kcal/mol/Å) | Fy (kcal/mol/Å) | Fz (kcal/mol/Å) | work (kcal/mol) |
| --- | --- | --- | --- | --- | --- | --- | --- | --- | --- | --- |
| O1 | 2.106 | 0.967 | -1.802 | 0.006 | -0.002 | -0.001 | -6.9 | -12.1 | 10.9 | 0.0 |
| C2 | 1.814 | -0.007 | -1.128 | -0.025 | -0.005 | 0.002 | 15.8 | 17.7 | -8.7 | 0.3 |
| C3 | 1.588 | -1.376 | -1.714 | -0.006 | 0.007 | -0.027 | 6.8 | -19.1 | 34.1 | 0.5 |
| C4 | 0.161 | -1.756 | -1.411 | 0.014 | -0.020 | 0.026 | -17.6 | 39.1 | -61.1 | 1.3 |
| C5 | -0.844 | -1.222 | -2.272 | 0.001 | 0.011 | 0.008 | 49.9 | -6.3 | 15.2 | -0.1 |
| C6 | -2.140 | -1.465 | -2.023 | 0.046 | 0.036 | 0.007 | -74.6 | -12.1 | 0.2 | 1.9 |
| C7 | -2.552 | -2.253 | -0.942 | -0.003 | 0.018 | -0.014 | 41.6 | -12.5 | 19.8 | 0.3 |
| C8 | -1.533 | -2.780 | -0.082 | 0.033 | -0.009 | 0.000 | -77.5 | 2.8 | -11.1 | 1.3 |
| C9 | -0.235 | -2.493 | -0.352 | -0.011 | 0.008 | -0.019 | 34.2 | -15.9 | 28.7 | 0.5 |
| C10 | 1.775 | 0.104 | 0.412 | 0.011 | -0.006 | 0.012 | -9.1 | -5.8 | 4.7 | 0.0 |
| O11 | 2.343 | -0.755 | 1.049 | -0.007 | -0.019 | 0.003 | 10.8 | -10.7 | 0.8 | -0.1 |
| C12 | 1.042 | 1.184 | 1.092 | 0.011 | -0.051 | 0.071 | -39.1 | 46.7 | -108.2 | 5.2 |
| C13 | 0.217 | 2.094 | 0.266 | -0.005 | 0.000 | -0.010 | 11.5 | -11.8 | 68.1 | 0.4 |
| C14 | -0.500 | 3.104 | 0.921 | -0.007 | 0.001 | 0.012 | 9.7 | -13.2 | -17.9 | 0.1 |
| C15 | -0.378 | 3.224 | 2.314 | 0.005 | -0.023 | 0.029 | -23.7 | 17.7 | -25.7 | 0.6 |
| Cl16 | -1.259 | 4.497 | 3.072 | 0.007 | -0.008 | -0.004 | -0.9 | 1.9 | 4.5 | 0.0 |
| C17 | 0.375 | 2.369 | 3.045 | -0.044 | -0.032 | 0.001 | 18.0 | 8.9 | 53.6 | 0.5 |
| C18 | 1.112 | 1.396 | 2.406 | -0.010 | 0.002 | 0.001 | -3.8 | -1.4 | 31.1 | 0.0 |
| H19 | 2.255 | -2.109 | -1.202 | 0.007 | -0.022 | -0.024 | -6.9 | 14.5 | -9.6 | 0.1 |
| H20 | 1.800 | -1.342 | -2.766 | -0.024 | 0.020 | -0.016 | 0.8 | 0.4 | -9.4 | -0.1 |
| H21 | -0.563 | -0.637 | -3.114 | 0.001 | -0.003 | 0.021 | 6.3 | 8.7 | -12.3 | 0.1 |
| H22 | -2.957 | -1.115 | -2.683 | -0.012 | -0.003 | 0.010 | 18.8 | 0.3 | 6.7 | 0.1 |
| H23 | -3.595 | -2.475 | -0.786 | -0.005 | 0.006 | -0.053 | -1.2 | 0.0 | 2.2 | 0.1 |
| H24 | -1.844 | -3.405 | 0.765 | -0.003 | -0.034 | -0.009 | 8.4 | 7.1 | -8.1 | 0.1 |
| H25 | 0.544 | -2.847 | 0.292 | 0.004 | 0.035 | -0.039 | 5.4 | -7.6 | 9.7 | 0.3 |
| H26 | 0.142 | 1.970 | -0.777 | -0.006 | -0.013 | 0.018 | -0.2 | -2.4 | -21.5 | 0.2 |
| H27 | -1.134 | 3.795 | 0.357 | -0.008 | 0.023 | 0.011 | 7.0 | -6.7 | 7.3 | 0.1 |
| H28 | 0.478 | 2.543 | 4.148 | -0.005 | 0.006 | 0.035 | -3.9 | -8.0 | -28.7 | 0.5 |
| H29 | 1.734 | 0.751 | 2.938 | -0.012 | 0.037 | -0.029 | 20.3 | -20.1 | 24.6 | 0.9 |

Sum of the work: 15.3 kcal/mol. Energy above the relaxed shape: 15.3 kcal/mol